## Computed reaction energies (isolated molecules, 298.15 K, ±0.03 eV)

reaction	ΔH (eV)	Gibbs energy of reaction (eV)
O=C(C=CCO)CF + hydrogen, [H][H] = O=C(CF)CCCO	-1.249	-0.849
O=C(C=CCO)CF + chlorine, ClCl = O=C(C=CC(O)Cl)CF + hydrogen chloride, Cl	-1.383	-1.352
O=C(C=CCO)Cc1ccccc1 + hydrogen bromide, Br = O=C(Cc1ccccc1)CC(Br)CO	-0.791	-0.264
O=C(C=CCO)Cc1ccccc1 + hydrogen chloride, Cl = O=C(Cc1ccccc1)C(Cl)CCO	-0.565	-0.087